Vibrations (computed, isolated molecules, harmonic):

C#CCC(=O)/C=C(\O)c1ccc(Cl)cc1, C12H9ClO2

Vibrational wavenumbers, cm⁻¹: 15, 26, 60, 69, 118, 135, 154, 243, 252, 292, 311, 328, 359, 411, 448, 480, 507, 534, 578, 592, 639, 648, 664, 690, 734, 744, 799, 840, 851, 861, 942, 943, 968, 974, 992, 1003, 1033, 1102, 1122, 1129, 1198, 1212, 1232, 1303, 1314, 1316, 1330, 1386, 1430, 1447, 1477, 1531, 1613, 1641, 1647, 1677, 2180, 3057, 3092, 3101, 3202, 3210, 3218, 3225, 3259, 3462
Zero-point energy: 462.6 kJ/mol
Entropy at 298.15 K (vibrations below 60 cm^-1 counted as 60): 496.4 J/(mol K)
Rotational constants (GHz): 1.194, 0.221, 0.187

NC(=O)c1nc([N+](=O)[O-])n(C(=O)O)n1, C4H3N5O5

Vibrational wavenumbers, cm⁻¹: 25, 55, 87, 95, 126, 134, 149, 239, 288, 302, 326, 358, 466, 480, 542, 580, 587, 657, 670, 691, 744, 750, 768, 774, 809, 855, 1012, 1104, 1126, 1234, 1268, 1293, 1365, 1382, 1407, 1471, 1545, 1572, 1628, 1630, 1793, 1908, 3601, 3646, 3742
Zero-point energy: 270.9 kJ/mol
Entropy at 298.15 K (vibrations below 60 cm^-1 counted as 60): 464.9 J/(mol K)
Rotational constants (GHz): 1.112, 0.527, 0.378

C=CCNc1cccc(O)c1, C9H11NO

Vibrational wavenumbers, cm⁻¹: 57, 68, 127, 192, 222, 236, 304, 344, 365, 428, 453, 466, 536, 540, 581, 629, 677, 695, 744, 765, 842, 857, 896, 945, 960, 969, 1009, 1015, 1039, 1048, 1106, 1142, 1178, 1197, 1247, 1281, 1318, 1321, 1348, 1374, 1400, 1442, 1478, 1489, 1537, 1552, 1647, 1672, 1699, 2989, 3065, 3148, 3160, 3173, 3179, 3200, 3216, 3248, 3639, 3845
Zero-point energy: 480.3 kJ/mol
Entropy at 298.15 K (vibrations below 60 cm^-1 counted as 60): 417.4 J/(mol K)
Rotational constants (GHz): 1.873, 0.751, 0.595

NC(=O)C/N=C/CS, C4H8N2OS

Vibrational wavenumbers, cm⁻¹: 38, 55, 92, 100, 241, 270, 303, 321, 365, 438, 530, 568, 577, 689, 716, 812, 883, 911, 1015, 1024, 1083, 1103, 1121, 1225, 1245, 1268, 1335, 1378, 1408, 1466, 1468, 1605, 1722, 1774, 2704, 3032, 3041, 3074, 3087, 3147, 3596, 3742
Zero-point energy: 326.4 kJ/mol
Entropy at 298.15 K (vibrations below 60 cm^-1 counted as 60): 407.3 J/(mol K)
Rotational constants (GHz): 6.485, 0.556, 0.532

CC(C)(C)CCC1CCC1, C10H20

Vibrational wavenumbers, cm⁻¹: 32, 61, 103, 125, 174, 227, 235, 270, 280, 294, 335, 359, 400, 420, 457, 485, 631, 754, 765, 783, 796, 907, 928, 936, 938, 950, 952, 959, 968, 988, 1029, 1037, 1057, 1102, 1127, 1138, 1197, 1212, 1233, 1255, 1257, 1263, 1274, 1283, 1294, 1300, 1320, 1352, 1381, 1400, 1401, 1408, 1428, 1480, 1482, 1486, 1490, 1492, 1493, 1500, 1514, 1514, 1518, 1524, 2999, 3018, 3021, 3023, 3028, 3031, 3037, 3046, 3052, 3067, 3069, 3095, 3096, 3099, 3102, 3107, 3109, 3111, 3112, 3130
Zero-point energy: 736.4 kJ/mol
Entropy at 298.15 K (vibrations below 60 cm^-1 counted as 60): 444.0 J/(mol K)
Rotational constants (GHz): 2.952, 0.556, 0.535

C=C(CO/C=C/C#N)[N+](=O)[O-], C6H6N2O3

Vibrational wavenumbers, cm⁻¹: 44, 63, 78, 99, 162, 177, 244, 302, 317, 380, 405, 499, 510, 547, 613, 648, 717, 801, 833, 894, 959, 972, 979, 1015, 1058, 1059, 1219, 1258, 1270, 1311, 1364, 1384, 1408, 1444, 1506, 1595, 1681, 1727, 2281, 3042, 3089, 3187, 3220, 3228, 3293
Zero-point energy: 316.3 kJ/mol
Entropy at 298.15 K (vibrations below 60 cm^-1 counted as 60): 433.6 J/(mol K)
Rotational constants (GHz): 3.419, 0.424, 0.378